Heats of reaction, computed (isolated molecules, 298.15 K, from a machine-learned potential, ±0.03 eV)

| reaction | type | ΔH (eV) | ΔG (eV) |
| --- | --- | --- | --- |
| SCOCC1CC1 + methane, C → methylcyclopropane, CC1CC1 + COCS | exchange of groups with methane | 0.245 | 0.145 |
| SCOCC1CC1 + chlorine, ClCl → SC(Cl)OCC1CC1 + hydrogen chloride, Cl | chlorination of a saturated carbon | -1.285 | -1.268 |
| SCOCC1CC1 + hydrogen, [H][H] → CCCCOCS | opening of the three-membered ring with hydrogen | -1.533 | -1.220 |
| SCOCC1CC1 + chlorine, ClCl → SCOCC1CC1Cl + hydrogen chloride, Cl | chlorination of a saturated carbon | -1.208 | -1.199 |
| C#CCOC(=O)NCN + chlorine, ClCl → C#CC(Cl)OC(=O)NCN + hydrogen chloride, Cl | chlorination of a saturated carbon | -1.184 | -1.153 |
| C#CCOC(=O)NCN + methane, C → acetylene, C#C + CCOC(=O)NCN | exchange of groups with methane | 0.095 | 0.101 |
| C#CCOC(=O)NCN + water, O → hydroxymethylacetylene, C#CCO + NCNC(=O)O | hydrolysis of the C(=O)-O bond | 0.101 | 0.041 |
| C#CCOC(=O)NCN + methane, C → propyne, C#CC + COC(=O)NCN | exchange of groups with methane | 0.003 | -0.054 |
| FCCCCF + chlorine, ClCl → FCCCC(F)Cl + hydrogen chloride, Cl | chlorination of a saturated carbon | -1.351 | -1.320 |
| FCCCCF + methane, C → CCCF + CCF | exchange of groups with methane | 0.113 | 0.032 |
| FCCCCF + chlorine, ClCl → FCCC(Cl)CF + hydrogen chloride, Cl | chlorination of a saturated carbon | -1.290 | -1.257 |
| FCCCCF + methane, C → CCCCF + fluoromethane, CF | exchange of groups with methane | 0.280 | 0.229 |
| CN=CCSC + hydrogen, [H][H] → CNCCSC | hydrogenation of the C=N bond | -0.845 | -0.455 |
| CN=CCSC + methane, C → C=NC + CCSC | exchange of groups with methane | 0.392 | 0.318 |
| CN=CCSC + chlorine, ClCl → CN=CC(Cl)SC + hydrogen chloride, Cl | chlorination of a saturated carbon | -1.167 | -1.147 |
| CN=CCSC + methane, C → CC=NC + dimethyl sulfide, CSC | exchange of groups with methane | 0.159 | 0.094 |
| C=CC=C(CF)C(=O)O + bromine, BrBr → O=C(O)C(=CC(Br)CBr)CF | addition of bromine to the C=C bond | -1.060 | -0.565 |
| C=CC=C(CF)C(=O)O + methane, C → C=CC=C(C)CF + formic acid, O=CO | exchange of groups with methane | 0.335 | 0.216 |
| C=CC=C(CF)C(=O)O + hydrogen bromide, Br → O=C(O)C(=CCCBr)CF | addition of hydrogen bromide to the C=C bond | -0.570 | -0.119 |
| C=CC=C(CF)C(=O)O + hydrogen, [H][H] → CCC=C(CF)C(=O)O | hydrogenation of the C=C bond | -1.160 | -0.820 |
| NCC1CCCC(F)N1 + chlorine, ClCl → NCC1CCC(Cl)C(F)N1 + hydrogen chloride, Cl | chlorination of a saturated carbon | -1.211 | -1.169 |
| NCC1CCCC(F)N1 + chlorine, ClCl → NCC1NC(F)CCC1Cl + hydrogen chloride, Cl | chlorination of a saturated carbon | -1.373 | -1.329 |
| NCC1CCCC(F)N1 + methane, C → CC1CCCC(F)N1 + methylamine, CN | exchange of groups with methane | 0.185 | 0.112 |
| NS(=O)(=O)CCl + water, O → NS(=O)(=O)CO + hydrogen chloride, Cl | exchange of chlorine for hydroxyl | 0.063 | 0.088 |
| NS(=O)(=O)CCl + chlorine, ClCl → NS(=O)(=O)C(Cl)Cl + hydrogen chloride, Cl | chlorination of a saturated carbon | -1.021 | -0.985 |
| CC(C)n1nnnc1F + chlorine, ClCl → CC(CCl)n1nnnc1F + hydrogen chloride, Cl | chlorination of a saturated carbon | -1.161 | -1.135 |
| CC(C)n1nnnc1F + methane, C → ethane, CC + CCn1nnnc1F | exchange of groups with methane | 0.250 | 0.197 |
| CC(C)n1nnnc1F + chlorine, ClCl → CC(C)(Cl)n1nnnc1F + hydrogen chloride, Cl | chlorination of a saturated carbon | -1.177 | -1.124 |
| CS(=O)C(O)C(O)C=O + chlorine, ClCl → O=CC(O)C(O)S(=O)CCl + hydrogen chloride, Cl | chlorination of a saturated carbon | -0.981 | -0.935 |
| CS(=O)C(O)C(O)C=O → CS(=O)C(O)C(=O)C=O + hydrogen, [H][H] | loss of hydrogen from the alcohol | 1.076 | 0.667 |
| CS(=O)C(O)C(O)C=O → CS(=O)C(=O)C(O)C=O + hydrogen, [H][H] | loss of hydrogen from the alcohol | 0.951 | 0.569 |
| CS(=O)C(O)C(O)C=O + chlorine, ClCl → CS(=O)C(O)(Cl)C(O)C=O + hydrogen chloride, Cl | chlorination of a saturated carbon | -1.369 | -1.316 |
| CCCNS(=O)(=O)CC + chlorine, ClCl → CCS(=O)(=O)NCCCCl + hydrogen chloride, Cl | chlorination of a saturated carbon | -1.269 | -1.216 |
| CCCNS(=O)(=O)CC + chlorine, ClCl → CCCNS(=O)(=O)CCCl + hydrogen chloride, Cl | chlorination of a saturated carbon | -1.173 | -1.117 |
| CCCNS(=O)(=O)CC + methane, C → ethane, CC + CCCNS(C)(=O)=O | exchange of groups with methane | 0.165 | 0.126 |
| FC(F)C1CSCS1 + methane, C → CC1CSCS1 + FCF | exchange of groups with methane | 0.345 | 0.267 |
| FC(F)C1CSCS1 + hydrogen peroxide, OO → O=S1CSCC1C(F)F + water, O | oxidation of the sulfur atom with hydrogen peroxide | -2.146 | -2.099 |
| FC(F)C1CSCS1 + chlorine, ClCl → FC(F)C1CSC(Cl)S1 + hydrogen chloride, Cl | chlorination of a saturated carbon | -1.152 | -1.121 |
| FC(F)C1CSCS1 + chlorine, ClCl → FC(F)C1(Cl)CSCS1 + hydrogen chloride, Cl | chlorination of a saturated carbon | -1.056 | -1.019 |
| OC1CN(Br)CCO1 → O=C1CN(Br)CCO1 + hydrogen, [H][H] | loss of hydrogen from the alcohol | 0.420 | 0.010 |
| OC1CN(Br)CCO1 + chlorine, ClCl → OC1OCCN(Br)C1Cl + hydrogen chloride, Cl | chlorination of a saturated carbon | -1.374 | -1.348 |
| OC1CN(Br)CCO1 → BrN1C=COCC1 + water, O | loss of water | 0.611 | 0.091 |
| OC1CN(Br)CCO1 + chlorine, ClCl → OC1CN(Br)CC(Cl)O1 + hydrogen chloride, Cl | chlorination of a saturated carbon | -1.312 | -1.302 |